**Conformers of O=S(=O)(Nc1ccccc1)[C@@H]1CCc2ncoc21 (computed, gas phase, atoms numbered as in the SMILES, hydrogens last, ±0.1 kcal/mol)**

conformer: shape | ΔE (kcal/mol)
1: O1-S2-N4-C5 54°; S2-N4-C5-C6 -50°; O1-S2-C11-C12 -41° | 0.00
2: O1-S2-N4-C5 174°; S2-N4-C5-C6 -119°; O1-S2-C11-C12 61° | 0.15
3: O1-S2-N4-C5 -47°; S2-N4-C5-C6 -148°; O1-S2-C11-C12 172° | 0.33
4: O1-S2-N4-C5 46°; S2-N4-C5-C6 -31°; O1-S2-C11-C12 46° | 1.07